**Geometry of C=C[C@@H]1N[C@H]1C=O, C5H7NO, computed (gas phase, Å, at the energy minimum)**

Rotational constants (GHz): 7.082, 1.482, 1.400

14
C=C[C@@H]1N[C@H]1C=O C5H7NO
C 0.263 0.279 0.001
H -0.117 1.546 -2.371
C 0.455 0.629 -2.434
C 0.720 -0.094 -1.346
C -0.242 -0.778 0.946
H -0.221 1.244 0.101
H 0.991 0.502 1.878
H 1.302 -1.005 -1.412
H -2.231 -0.962 1.880
N 1.076 -0.175 1.123
C -1.319 -0.345 1.865
O -1.224 0.641 2.562
H -0.257 -1.807 0.615
H 0.805 0.325 -3.408